Effects of one substituent, computed (gas phase, 298.15 K, from a machine-learned potential, ±0.5 kcal/mol)

**Bond dissociation enthalpy**

substituent,molecule,product,bond dissociation enthalpy (kcal/mol)
aminomethyl,CC(CN)CCCO,CC(CN)C[CH]CO + [H],96.7
methoxy,COC(C)CCCO,COC(C)C[CH]CO + [H],98.4
phosphonooxy,CC(CCCO)OP(=O)(O)O,CC(C[CH]CO)OP(=O)(O)O + [H],98.4
benzyl,CC(CCCO)Cc1ccccc1,CC(C[CH]CO)Cc1ccccc1 + [H],98.5
formyl,CC(C=O)CCCO,CC(C=O)C[CH]CO + [H],98.7
fluoro,CC(F)CCCO,CC(F)C[CH]CO + [H],98.9
hydroxy,CC(O)CCCO,CC(O)C[CH]CO + [H],99.0
nitrosooxy,CC(CCCO)ON=O,CC(C[CH]CO)ON=O + [H],99.8

substituent,molecule,product,bond dissociation enthalpy (kcal/mol)
carbamoyl,NC(=O)c1cccc2cc(F)[nH]c12,NC(=O)c1[c]ccc2cc(F)[nH]c12 + [H],111.4
acetyl,CC(=O)c1cccc2cc(F)[nH]c12,CC(=O)c1[c]ccc2cc(F)[nH]c12 + [H],112.6
methyl,Cc1cccc2cc(F)[nH]c12,Cc1[c]ccc2cc(F)[nH]c12 + [H],113.1
cyclopropyl,Fc1cc2cccc(C3CC3)c2[nH]1,Fc1cc2cc[c]c(C3CC3)c2[nH]1 + [H],113.4
methoxycarbonyl,COC(=O)c1cccc2cc(F)[nH]c12,COC(=O)c1[c]ccc2cc(F)[nH]c12 + [H],114.2
trifluoromethyl,Fc1cc2cccc(C(F)(F)F)c2[nH]1,Fc1cc2cc[c]c(C(F)(F)F)c2[nH]1 + [H],114.3
methylsulfonyl,CS(=O)(=O)c1cccc2cc(F)[nH]c12,CS(=O)(=O)c1[c]ccc2cc(F)[nH]c12 + [H],114.8
chloro,Fc1cc2cccc(Cl)c2[nH]1,Fc1cc2cc[c]c(Cl)c2[nH]1 + [H],114.9

**Deprotonation enthalpy**

substituent,molecule,product,deprotonation enthalpy (kcal/mol)
nitro,CSCS(=O)(=O)NC[N+](=O)[O-],CSCS(=O)(=O)N[CH-][N+](=O)[O-],335.7
formyl,CSCS(=O)(=O)NCC=O,CSCS(=O)(=O)N[CH-]C=O,338.3
acetyl,CSCS(=O)(=O)NCC(C)=O,CSCS(=O)(=O)N[CH-]C(C)=O,344.0
carboxy,CSCS(=O)(=O)NCC(=O)O,CSCS(=O)(=O)N[CH-]C(=O)O,347.3
methoxycarbonyl,COC(=O)CNS(=O)(=O)CSC,COC(=O)[CH-]NS(=O)(=O)CSC,349.0
cyano,CSCS(=O)(=O)NCC#N,CSCS(=O)(=O)N[CH-]C#N,351.7
methylsulfonyl,CSCS(=O)(=O)NCS(C)(=O)=O,CSCS(=O)(=O)N[CH-]S(C)(=O)=O,352.2
carbamoyl,CSCS(=O)(=O)NCC(N)=O,CSCS(=O)(=O)N[CH-]C(N)=O,352.6